Tautomeric equilibria, calculated (gas phase, 298.15 K, ±0.018 eV)

{"tautomer_a": "NC(C=O)C(=O)NCS", "tautomer_b": "N=C(C=O)C(O)NCS", "delta_h_a_to_b_ev": 1.098, "delta_g_a_to_b_ev": 1.101}
{"tautomer_a": "NC(C=O)C(=O)NCS", "tautomer_b": "NC(=CO)C(=O)NCS", "delta_h_a_to_b_ev": -0.034, "delta_g_a_to_b_ev": -0.017}
{"tautomer_a": "NC(C=O)C(=O)NCS", "tautomer_b": "NC(C=O)C(O)=NCS", "delta_h_a_to_b_ev": 0.586, "delta_g_a_to_b_ev": 0.599}
{"tautomer_a": "NC(C=O)C(=O)NCS", "tautomer_b": "N=C(CO)C(O)=NCS", "delta_h_a_to_b_ev": 0.697, "delta_g_a_to_b_ev": 0.699}
{"tautomer_a": "NC(CO)C(=O)NCF", "tautomer_b": "NC(CO)C(O)=NCF", "delta_h_a_to_b_ev": 0.550, "delta_g_a_to_b_ev": 0.561}
{"tautomer_a": "NC(CO)C(=O)NCF", "tautomer_b": "NC(CO)=C(O)NCF", "delta_h_a_to_b_ev": 1.047, "delta_g_a_to_b_ev": 1.031}
{"tautomer_a": "NC(CO)C(=O)NCF", "tautomer_b": "NC(=CO)C(O)NCF", "delta_h_a_to_b_ev": 0.985, "delta_g_a_to_b_ev": 0.960}
{"tautomer_a": "NC(CO)C(=O)NCF", "tautomer_b": "N=C(CO)C(O)NCF", "delta_h_a_to_b_ev": 0.876, "delta_g_a_to_b_ev": 0.887}
{"tautomer_a": "NC(Cl)C(=O)NCO", "tautomer_b": "NC(Cl)C(O)=NCO", "delta_h_a_to_b_ev": 0.607, "delta_g_a_to_b_ev": 0.622}
{"tautomer_a": "NC(Cl)C(=O)NCO", "tautomer_b": "NC(Cl)=C(O)NCO", "delta_h_a_to_b_ev": 0.945, "delta_g_a_to_b_ev": 0.955}
{"tautomer_a": "NC(Cl)C(=O)NCO", "tautomer_b": "N=C(Cl)C(O)NCO", "delta_h_a_to_b_ev": 0.858, "delta_g_a_to_b_ev": 0.878}
{"tautomer_a": "NC(Cl)C(=O)NCS", "tautomer_b": "NC(Cl)=C(O)NCS", "delta_h_a_to_b_ev": 0.909, "delta_g_a_to_b_ev": 0.929}
{"tautomer_a": "NC(Cl)C(=O)NCS", "tautomer_b": "NC(Cl)C(O)=NCS", "delta_h_a_to_b_ev": 0.566, "delta_g_a_to_b_ev": 0.590}
{"tautomer_a": "NC(Cl)C(=O)NCS", "tautomer_b": "N=C(Cl)C(O)NCS", "delta_h_a_to_b_ev": 0.919, "delta_g_a_to_b_ev": 0.935}
{"tautomer_a": "NC(F)C(=O)NCC=O", "tautomer_b": "NC(F)C(=O)NC=CO", "delta_h_a_to_b_ev": 0.163, "delta_g_a_to_b_ev": 0.202}
{"tautomer_a": "NC(F)C(=O)NCC=O", "tautomer_b": "NC(F)C(O)=NCC=O", "delta_h_a_to_b_ev": 0.647, "delta_g_a_to_b_ev": 0.677}
{"tautomer_a": "NC(F)C(=O)NCC=O", "tautomer_b": "NC(F)=C(O)NCC=O", "delta_h_a_to_b_ev": 1.203, "delta_g_a_to_b_ev": 1.208}
{"tautomer_a": "NC(F)C(=O)NCC=O", "tautomer_b": "N=C(F)C(O)NC=CO", "delta_h_a_to_b_ev": 1.153, "delta_g_a_to_b_ev": 1.140}
{"tautomer_a": "NC(F)C(=O)NCCO", "tautomer_b": "NC(F)C(O)=NCCO", "delta_h_a_to_b_ev": 0.548, "delta_g_a_to_b_ev": 0.553}
{"tautomer_a": "NC(F)C(=O)NCCO", "tautomer_b": "NC(F)=C(O)NCCO", "delta_h_a_to_b_ev": 1.293, "delta_g_a_to_b_ev": 1.282}
{"tautomer_a": "NC(F)C(=O)NCCO", "tautomer_b": "N=C(F)C(O)NCCO", "delta_h_a_to_b_ev": 0.872, "delta_g_a_to_b_ev": 0.889}
{"tautomer_a": "NC(F)C(=O)NCCl", "tautomer_b": "NC(F)C(O)=NCCl", "delta_h_a_to_b_ev": 0.584, "delta_g_a_to_b_ev": 0.599}
{"tautomer_a": "NC(F)C(=O)NCCl", "tautomer_b": "NC(F)=C(O)NCCl", "delta_h_a_to_b_ev": 1.081, "delta_g_a_to_b_ev": 1.098}
{"tautomer_a": "NC(F)C(=O)NCCl", "tautomer_b": "N=C(F)C(O)NCCl", "delta_h_a_to_b_ev": 0.779, "delta_g_a_to_b_ev": 0.784}
{"tautomer_a": "NC(F)C(=O)NCO", "tautomer_b": "NC(F)C(O)=NCO", "delta_h_a_to_b_ev": 0.592, "delta_g_a_to_b_ev": 0.602}
{"tautomer_a": "NC(F)C(=O)NCO", "tautomer_b": "NC(F)=C(O)NCO", "delta_h_a_to_b_ev": 1.299, "delta_g_a_to_b_ev": 1.275}
{"tautomer_a": "NC(F)C(=O)NCO", "tautomer_b": "N=C(F)C(O)NCO", "delta_h_a_to_b_ev": 0.793, "delta_g_a_to_b_ev": 0.813}